Calculated bond strengths (gas phase, 298.15 K, from a machine-learned potential, ±2 kJ/mol):

CC(C)(C)C12CCOC1NCNC2CN:

| bond | radicals formed | bond dissociation enthalpy (kJ/mol) |
| --- | --- | --- |
| C-H | [CH2]C(C)(C)C12CCOC1NCNC2CN + hydrogen atom, [H] | 424.1 |
| N-H | CC(C)(C)C12CCOC1NCNC2C[NH] + hydrogen atom, [H] | 419.4 |
| N-H | CC(C)(C)C12CCOC1[N]CNC2CN + hydrogen atom, [H] | 412.6 |
| C-H | CC(C)(C)C12[CH]COC1NCNC2CN + hydrogen atom, [H] | 405.1 |
| N-H | CC(C)(C)C12CCOC1NC[N]C2CN + hydrogen atom, [H] | 398.3 |
| C-H | CC(C)(C)C12C[CH]OC1NCNC2CN + hydrogen atom, [H] | 388.8 |
| C-H | CC(C)(C)C12CCO[C]1NCNC2CN + hydrogen atom, [H] | 386.8 |
| C-H | CC(C)(C)C12CCOC1N[CH]NC2CN + hydrogen atom, [H] | 384.9 |
| C-H | CC(C)(C)C12CCOC1NCNC2[CH]N + hydrogen atom, [H] | 378.7 |
| C-H | CC(C)(C)C12CCOC1NCN[C]2CN + hydrogen atom, [H] | 365.1 |
| C-N | [CH2]C1NCNC2OCCC12C(C)(C)C + amino radical, [NH2] | 358.9 |
| C-C | methyl radical, [CH3] + C[C](C)C12CCOC1NCNC2CN | 331.0 |
| C-C | tert-butyl radical, C[C](C)C + NCC1NCNC2OCC[C]12 | 329.9 |
| C-C | CC(C)(C)C12[CH]NCNC1OCC2 + [CH2]N | 302.3 |

OB(O)C1CCNC1:

| bond | radicals formed | bond dissociation enthalpy (kJ/mol) |
| --- | --- | --- |
| B-O | hydroxyl radical, [OH] + O[B]C1CCNC1 | 629.7 |
| O-H | [O]B(O)C1CCNC1 + hydrogen atom, [H] | 478.4 |
| C-B | O[B]O + [CH]1CCNC1 | 418.8 |
| C-H | OB(O)C1[CH]CNC1 + hydrogen atom, [H] | 401.1 |
| N-H | OB(O)C1CC[N]C1 + hydrogen atom, [H] | 398.3 |
| C-H | OB(O)C1[CH]NCC1 + hydrogen atom, [H] | 387.7 |
| C-H | OB(O)[C]1CCNC1 + hydrogen atom, [H] | 387.0 |
| C-H | OB(O)C1C[CH]NC1 + hydrogen atom, [H] | 384.0 |